Bond lengths and angles, calculated (isolated molecules, atoms numbered as in the SMILES, hydrogens last)

C#CC[C@](N)(C#N)Cc1ccc(N)cc1

bond,length (Å)
C1#C2,1.205
C2-C3,1.460
C3-C4,1.538
C4-N5,1.452
C4-C6,1.486
C6#N7,1.157
C4-C8,1.540
C8-C9,1.503
C9:C10,1.396
C10:C11,1.387
C11:C12,1.396
C12-N13,1.396
C12:C14,1.396
C14:C15,1.389
C15:C9,1.395

angle,value (degrees)
C1-C2-C3,177.7
C2-C3-C4,112.4
C3-C4-N5,108.6
C3-C4-C6,108.5
C3-C4-C8,109.0
N5-C4-C6,112.5
N5-C4-C8,109.3
C6-C4-C8,108.9
C4-C6-N7,179.2
C4-C8-C9,113.8
C8-C9-C10,121.3
C8-C9-C15,120.8
C10-C9-C15,117.9
C9-C10-C11,121.2

N#Cc1ccc(CC(=O)C[C@H](O)C(=O)O)cc1

bond,length (Å)
N1#C2,1.158
C2-C3,1.435
C3:C4,1.397
C4:C5,1.386
C5:C6,1.396
C6-C7,1.507
C7-C8,1.511
C8=O9,1.217
C8-C10,1.513
C10-C11,1.521
C11-O12,1.415
C11-C13,1.532
C13=O14,1.202
C13-O15,1.333
C6:C16,1.394
C16:C17,1.388
C17:C3,1.395

angle,value (degrees)
N1-C2-C3,179.9
C2-C3-C4,119.9
C2-C3-C17,119.9
C4-C3-C17,120.2
C3-C4-C5,119.6
C4-C5-C6,120.8
C5-C6-C7,119.6
C5-C6-C16,119.1
C7-C6-C16,121.3
C6-C7-C8,111.2
C7-C8-O9,121.6
C7-C8-C10,117.8
O9-C8-C10,120.6
C8-C10-C11,111.0

C#C[C@]1(C(F)F)C[C@H](OCC)C[C@H]1N(Cc1cnsn1)C(=O)OC

bond,length (Å)
C1#C2,1.204
C2-C3,1.461
C3-C4,1.525
C4-F5,1.354
C4-F6,1.365
C3-C7,1.541
C7-C8,1.535
C8-O9,1.414
O9-C10,1.416
C10-C11,1.509
C8-C12,1.542
C12-C13,1.530
C13-N14,1.449
N14-C15,1.452
C15-C16,1.505
C16:C17,1.422
C17:N18,1.322
N18:S19,1.626
S19:N20,1.627
N14-C21,1.366
C21=O22,1.210
C21-O23,1.349
O23-C24,1.431
C13-C3,1.559
N20:C16,1.323

angle,value (degrees)
C1-C2-C3,179.1
C2-C3-C4,106.5
C2-C3-C7,112.1
C2-C3-C13,112.1
C4-C3-C7,109.1
C4-C3-C13,116.6
C7-C3-C13,100.4
C3-C4-F5,112.0
C3-C4-F6,111.0
F5-C4-F6,106.7
C3-C7-C8,107.1
C7-C8-O9,107.0
C7-C8-C12,106.3
O9-C8-C12,113.1

C#C[C@]1(C(F)F)C[C@H](OCC)C[C@@H]1N(Cc1cnsn1)C(=O)OC

bond,length (Å)
C1#C2,1.205
C2-C3,1.460
C3-C4,1.528
C4-F5,1.356
C4-F6,1.364
C3-C7,1.548
C7-C8,1.522
C8-O9,1.406
O9-C10,1.417
C10-C11,1.509
C8-C12,1.527
C12-C13,1.525
C13-N14,1.452
N14-C15,1.453
C15-C16,1.502
C16:C17,1.422
C17:N18,1.321
N18:S19,1.627
S19:N20,1.628
N14-C21,1.360
C21=O22,1.214
C21-O23,1.348
O23-C24,1.432
C13-C3,1.580
N20:C16,1.322

angle,value (degrees)
C1-C2-C3,179.5
C2-C3-C4,108.0
C2-C3-C7,112.4
C2-C3-C13,112.0
C4-C3-C7,110.6
C4-C3-C13,109.2
C7-C3-C13,104.5
C3-C4-F5,110.1
C3-C4-F6,109.0
F5-C4-F6,106.5
C3-C7-C8,105.6
C7-C8-O9,108.7
C7-C8-C12,103.2
O9-C8-C12,114.6